Deprotonation enthalpies (calculated, gas phase, 298.15 K, ±2 kJ/mol)

CC(=O)NC(C)(C)CO

ion formed: atom | deprotonation enthalpy (kJ/mol)
- CC(=O)[N-]C(C)(C)CO: N | 1467.0
- CC(=O)NC(C)(C)C[O-]: O | 1506.3
- [CH2-]C(=O)NC(C)(C)CO: C | 1531.0

CC(=O)Nc1cc2ccc(N)cc2o1

- CC(=O)[N-]c1cc2ccc(N)cc2o1: N | 1421.3
- CC(=O)Nc1cc2ccc([NH-])cc2o1: N | 1516.4
- [CH2-]C(=O)Nc1cc2ccc(N)cc2o1: C | 1521.3

O=C(NCF)NCC(F)(F)F

- O=C([N-]CC(F)(F)F)NCF: N | 1429.9
- O=C([N-]CF)NCC(F)(F)F: N | 1447.3

C#CCOC(=O)C(N)OC(C)=O

- C#CCOC(=O)C(N)OC([CH2-])=O: C | 1509.7
- C#CCOC(=O)[C-](N)OC(C)=O: C | 1527.5
- [C-]#CCOC(=O)C(N)OC(C)=O: C | 1535.8

NCc1cc(S(=O)(=O)c2nncs2)oc1O

- NCc1cc(S(=O)(=O)c2nncs2)oc1[O-]: O | 1324.7

CC(=O)NCC=CC(=O)C[N+](=O)[O-]

- CC(=O)NCC=CC(=O)[CH-][N+](=O)[O-]: C | 1346.0
- CC(=O)[N-]CC=CC(=O)C[N+](=O)[O-]: N | 1438.6
- [CH2-]C(=O)NCC=CC(=O)C[N+](=O)[O-]: C | 1523.3

O=C(O)CNC(=O)OCC(F)(F)F

- O=C([O-])CNC(=O)OCC(F)(F)F: O | 1372.1
- O=C(O)C[N-]C(=O)OCC(F)(F)F: N | 1401.1
- O=C(O)[CH-]NC(=O)OCC(F)(F)F: C | 1477.4

C=CC(OC(C)=O)c1ccc(N)cc1

- C=CC(OC(C)=O)c1ccc([NH-])cc1: N | 1510.7
- C=CC(OC([CH2-])=O)c1ccc(N)cc1: C | 1542.5

OC=COCc1cccs1

- [O-]C=COCc1cccs1: O | 1472.0